**Geometry, computed (gas phase, Å, at the energy minimum)**

19
C6H10O2S
H -0.8029 -2.6119 -1.0295
H -1.9743 -0.6055 -0.1604
C 0.6247 2.4231 0.8121
S -0.0686 1.6741 -2.1314
C -0.2484 -1.6862 -0.8692
H 0.3528 3.3308 0.2765
H 0.9948 -2.7451 0.5200
C -0.5645 0.8166 -0.8467
C -1.2401 -0.5174 -0.9615
O -1.1231 0.9288 1.4391
H 0.4901 -1.6025 -1.6686
C 0.4752 -1.7865 0.4545
H -0.2385 -1.7172 1.2799
H 0.6711 2.6196 1.8787
C -0.3987 1.3553 0.5632
O 1.4166 -0.7168 0.5247
H -1.7467 -0.5628 -1.9230
H 1.7876 -0.7002 1.4089
H 1.5928 2.1040 0.4326

Structure: CC(=O)C(=S)CCCO

15
C4H8OSSi
O -0.0381 -1.5101 -1.0603
H 3.3743 1.1805 -0.4110
H 2.0530 1.7543 1.5266
H -1.9129 -1.5349 1.3745
C -1.9975 -1.5761 0.2899
H 2.2045 -0.5397 0.8164
C -0.5628 0.5726 -0.0892
C 0.6456 1.1259 -0.7446
S -1.5409 1.4284 0.8900
Si 2.1587 0.8600 0.3593
H 0.8401 0.6136 -1.6863
C -0.8129 -0.9092 -0.3460
H -2.0318 -2.6070 -0.0468
H 0.5367 2.1974 -0.8996
H -2.9160 -1.0557 0.0270

Structure: CC(=O)C(=S)C[SiH3]

24
C10H9NO3S
H -1.4063 2.4505 0.0488
H -0.9555 -0.6467 -1.8371
H -1.0744 -1.2047 3.0798
C -0.9318 0.3588 0.0561
H -0.9013 1.0731 2.0805
C -1.0488 -1.0613 2.0113
C -0.9547 0.2005 1.4427
C 2.9865 1.6602 -1.4730
H 3.3106 1.2712 -0.5095
O -1.2732 -4.4529 0.9957
C 0.6216 2.1897 -0.5180
O 0.9493 1.0348 -2.5397
S 1.2228 3.2436 0.5561
C -1.0866 -2.0383 -0.2117
H -1.1387 -2.9220 -0.8273
C 1.4950 1.5717 -1.5983
H -1.1708 1.7343 -1.5641
H 3.3031 2.7009 -1.5150
O -1.2423 -3.5809 2.9784
C -0.8177 1.7470 -0.5344
H 3.4367 1.0979 -2.2844
C -1.1142 -2.1598 1.1681
C -0.9913 -0.7675 -0.7638
N -1.2178 -3.5001 1.7589

Structure: CC(=O)C(=S)Cc1ccc([N+](=O)[O-])cc1